# Computed conformers (gas phase, atoms numbered as in the SMILES, hydrogens last, from a machine-learned potential, ±0.004 eV)

## O=C(O)CCC(=O)OC(=O)Cc1ccc(Cl)cc1

conformer,shape,energy above the lowest (eV)
1,O1-C2-O3-H19 -1°; O1-C2-C4-C5 -9°; C2-C4-C5-C6 57°; C4-C5-C6-O7 -149°; C5-C6-O8-C9 -173°,0.000
2,O1-C2-O3-H19 1°; O1-C2-C4-C5 -2°; C2-C4-C5-C6 -60°; C4-C5-C6-O7 153°; C5-C6-O8-C9 -162°,0.007
3,O1-C2-O3-H19 0°; O1-C2-C4-C5 -8°; C2-C4-C5-C6 -66°; C4-C5-C6-O7 -21°; C5-C6-O8-C9 33°,0.011
4,O1-C2-O3-H19 -1°; O1-C2-C4-C5 -8°; C2-C4-C5-C6 177°; C4-C5-C6-O7 127°; C5-C6-O8-C9 -164°,0.038
5,O1-C2-O3-H19 1°; O1-C2-C4-C5 -14°; C2-C4-C5-C6 -70°; C4-C5-C6-O7 -6°; C5-C6-O8-C9 -155°,0.046

## C=C(C)[C@@H]1C=C[C@H](C2CCC2)C=C1

conformer,shape,energy above the lowest (eV)
1,C1-C2-C4-C5 -118°; C6-C7-C8-C9 65°,0.000
2,C1-C2-C4-C5 -120°; C6-C7-C8-C9 55°,0.033
3,C1-C2-C4-C5 -118°; C6-C7-C8-C9 69°,0.056
4,C1-C2-C4-C5 -119°; C6-C7-C8-C9 50°,0.065
5,C1-C2-C4-C5 20°; C6-C7-C8-C9 -175°,0.068

## C=C(C)[C@@H]1C=C[C@@H](C2CCC2)C=C1

conformer,shape,energy above the lowest (eV)
1,C1-C2-C4-C5 -117°; C6-C7-C8-C9 -65°,0.000
2,C1-C2-C4-C5 -118°; C6-C7-C8-C9 70°,0.033
3,C1-C2-C4-C5 -121°; C6-C7-C8-C9 -50°,0.055
4,C1-C2-C4-C5 61°; C6-C7-C8-C9 -65°,0.097
5,C1-C2-C4-C5 62°; C6-C7-C8-C9 55°,0.128

## CC[C@H]1CC[C@@H](CC)C1

conformer,shape,energy above the lowest (eV)
1,C1-C2-C3-C4 63°; C5-C6-C7-C8 -63°,0.000
2,C1-C2-C3-C4 178°; C5-C6-C7-C8 -63°,0.002
3,C1-C2-C3-C4 178°; C5-C6-C7-C8 -178°,0.004
4,C1-C2-C3-C4 -66°; C5-C6-C7-C8 -63°,0.058
5,C1-C2-C3-C4 -66°; C5-C6-C7-C8 -178°,0.059

## C#C[C@]1(CN)CCCCC[C@@H]1C=C

conformer,shape,energy above the lowest (eV)
1,C2-C3-C4-N5 -52°; C3-C4-N5-H17 -63°; C10-C11-C12-C13 118°,0.000
2,C2-C3-C4-N5 -56°; C3-C4-N5-H17 68°; C10-C11-C12-C13 112°,0.034
3,C2-C3-C4-N5 179°; C3-C4-N5-H17 -66°; C10-C11-C12-C13 112°,0.046
4,C2-C3-C4-N5 180°; C3-C4-N5-H17 158°; C10-C11-C12-C13 114°,0.051
5,C2-C3-C4-N5 -53°; C3-C4-N5-H17 -64°; C10-C11-C12-C13 -23°,0.108

## O=CCNc1cccc(-c2ccccc2)c1

conformer,shape,energy above the lowest (eV)
1,O1-C2-C3-N4 -6°; C2-C3-N4-C5 161°; C3-N4-C5-C6 -163°; C8-C9-C10-C11 140°,0.000
2,O1-C2-C3-N4 -6°; C2-C3-N4-C5 159°; C3-N4-C5-C6 21°; C8-C9-C10-C11 -39°,0.003
3,O1-C2-C3-N4 6°; C2-C3-N4-C5 -160°; C3-N4-C5-C6 -21°; C8-C9-C10-C11 -39°,0.005
4,O1-C2-C3-N4 -152°; C2-C3-N4-C5 79°; C3-N4-C5-C6 167°; C8-C9-C10-C11 -37°,0.060
5,O1-C2-C3-N4 155°; C2-C3-N4-C5 -81°; C3-N4-C5-C6 18°; C8-C9-C10-C11 -39°,0.071